## Calculated enthalpies of isomers (isolated molecules, 298.15 K)

### C12H16O2 (±0.03 eV)

isomer	enthalpy above the lowest of these (eV)
C=CCC(O)(O)Cc1ccc(C)cc1	0.000
C=CCC(O)(O)CCc1ccccc1	0.153
Cc1ccc(CC(O)(O)C2CC2)cc1	0.288
OC(O)(Cc1ccccc1)C1CCC1	0.302
OC(O)(CCc1ccccc1)C1CC1	0.404
CO[C@](O)(Cc1ccccc1)C1CC1	0.891

### C7H11NO2 (±0.02 eV)

isomer	enthalpy above the lowest of these (eV)
C=C(C)C(=O)CCC(N)=O	0.000
CCC(=O)/C=C\CC(N)=O	0.046
N[C@H]1C[C@H](C2CC2)C(=O)O1	0.558
N#CC[C@H](C=O)CCCO	0.862
O=C[C@H]1CCC[C@H](C=O)N1	0.871
C=CC(=O)CCC(=O)CN	0.920
C#CCC[C@H](N)CC(=O)O	1.267
C#CC[C@H](O)CNC(C)=O	1.405
C#CC[C@H](C)OC(=O)CN	1.636
C#CCC(=O)N(C)CCO	2.021
C#CCC(=O)OCN(C)C	2.214
CC(=O)C[C@H]1N[C@@H]1[C@H]1CO1	2.484

### C17H20N4O2 (±0.014 eV)

isomer	enthalpy above the lowest of these (eV)
O=C(N[C@]12CCCC[C@@H]1OCCC2)c1ncnc2ccncc12	0.000
O=C(N[C@]12CCCC[C@H]1OCCC2)c1ncnc2ccncc12	0.107

### C10H7FN2O (±0.01 eV)

isomer	enthalpy above the lowest of these (eV)
N#Cc1ccc([C@H]2C(=O)N[C@@H]2F)cc1	0.000
N#Cc1ccc([C@H]2C(=O)N[C@H]2F)cc1	0.035